Vibrations (computed, gas phase, harmonic):

C#C[C@@H](Br)CCOC(F)(F)F, C6H6BrF3O:

Frequencies (harmonic, cm-1): 19, 28, 65, 110, 125, 194, 205, 222, 321, 398, 433, 440, 455, 529, 598, 614, 627, 657, 667, 698, 837, 887, 964, 1016, 1077, 1098, 1127, 1193, 1196, 1261, 1273, 1285, 1314, 1337, 1406, 1443, 1471, 1526, 2179, 3057, 3074, 3111, 3128, 3133, 3465
Zero-point energy: 71.8 kcal/mol
Entropy at 298.15 K (vibrations below 60 cm^-1 counted as 60): 453.9 J/(mol K)
Rotational constants (GHz): 1.373, 0.375, 0.329

C#C[C@@H](Br)CCc1ccc(F)cc1, C11H10BrF:

Frequencies (harmonic, cm-1): 26, 41, 44, 121, 128, 145, 199, 280, 321, 352, 396, 418, 422, 427, 483, 507, 566, 607, 645, 652, 664, 722, 739, 827, 833, 846, 865, 956, 967, 978, 1004, 1024, 1035, 1102, 1114, 1157, 1178, 1215, 1233, 1257, 1266, 1318, 1322, 1338, 1373, 1394, 1450, 1476, 1495, 1553, 1643, 1660, 2176, 3036, 3053, 3092, 3105, 3110, 3174, 3183, 3215, 3216, 3463
Zero-point energy: 110.9 kcal/mol
Entropy at 298.15 K (vibrations below 60 cm^-1 counted as 60): 471.5 J/(mol K)
Rotational constants (GHz): 1.038, 0.289, 0.269

C#C[C@@H](Br)CCc1ccc(OC)cc1, C12H13BrO:

Frequencies (harmonic, cm-1): 25, 36, 41, 88, 118, 132, 144, 195, 245, 258, 286, 339, 367, 394, 407, 424, 461, 511, 527, 573, 607, 647, 650, 662, 720, 739, 820, 830, 835, 859, 950, 966, 977, 1003, 1023, 1033, 1083, 1104, 1125, 1157, 1183, 1197, 1212, 1216, 1235, 1256, 1288, 1322, 1337, 1346, 1376, 1392, 1455, 1476, 1480, 1494, 1506, 1518, 1556, 1629, 1665, 2175, 3022, 3035, 3049, 3090, 3091, 3102, 3109, 3158, 3167, 3176, 3205, 3220, 3463
Zero-point energy: 136.6 kcal/mol
Entropy at 298.15 K (vibrations below 60 cm^-1 counted as 60): 503.4 J/(mol K)
Rotational constants (GHz): 0.911, 0.239, 0.226

C#CC[C@@H](Br)CCC#N, C7H8BrN:

Frequencies (harmonic, cm-1): 34, 74, 85, 138, 174, 236, 241, 335, 345, 366, 379, 472, 576, 651, 666, 673, 825, 829, 917, 957, 1010, 1047, 1072, 1130, 1186, 1210, 1241, 1301, 1337, 1357, 1371, 1414, 1479, 1481, 1484, 2177, 2297, 3049, 3056, 3072, 3097, 3105, 3117, 3122, 3463
Zero-point energy: 82.4 kcal/mol
Entropy at 298.15 K (vibrations below 60 cm^-1 counted as 60): 424.9 J/(mol K)
Rotational constants (GHz): 1.056, 0.902, 0.551

C#CC[C@@H](Br)CCC(=C)C, C9H13Br:

Frequencies (harmonic, cm-1): 31, 44, 74, 86, 141, 155, 199, 238, 283, 338, 353, 382, 397, 430, 482, 561, 645, 660, 663, 727, 781, 837, 900, 920, 950, 956, 993, 1034, 1057, 1061, 1085, 1128, 1175, 1202, 1230, 1296, 1310, 1337, 1350, 1372, 1408, 1417, 1452, 1477, 1481, 1488, 1498, 1506, 1704, 2173, 3025, 3032, 3040, 3056, 3080, 3085, 3097, 3102, 3117, 3126, 3140, 3230, 3461
Zero-point energy: 121.6 kcal/mol
Entropy at 298.15 K (vibrations below 60 cm^-1 counted as 60): 461.2 J/(mol K)
Rotational constants (GHz): 0.903, 0.745, 0.459

C#CC[C@@H](Br)CCC=O, C7H9BrO:

Frequencies (harmonic, cm-1): 34, 80, 87, 131, 147, 203, 239, 265, 336, 347, 383, 477, 623, 649, 663, 695, 732, 844, 894, 924, 961, 1004, 1069, 1087, 1138, 1189, 1214, 1238, 1307, 1336, 1357, 1394, 1409, 1424, 1454, 1474, 1481, 1780, 2177, 2931, 3032, 3044, 3053, 3070, 3094, 3103, 3142, 3463
Zero-point energy: 88.9 kcal/mol
Entropy at 298.15 K (vibrations below 60 cm^-1 counted as 60): 429.6 J/(mol K)
Rotational constants (GHz): 1.112, 0.875, 0.546